# Computed electron affinities of radicals (gas phase, 298.15 K, machine-learned potential, ±0.02 eV)

radical: anion; electron affinity (eV)
[NH]C(=O)CC#CCBr: [NH-]C(=O)CC#CCBr; 3.198
[NH]C(=O)CC#CCC(N)=O: [NH-]C(=O)CC#CCC(N)=O; 3.621
NC(=O)[CH]C#CCC(N)=O: NC(=O)[CH-]C#CCC(N)=O; 2.239
[NH]C(=O)CC#CCCc1ccccc1: [NH-]C(=O)CC#CCCc1ccccc1; 2.896
NC(=O)[CH]C#CCCc1ccccc1: NC(=O)[CH-]C#CCCc1ccccc1; 1.856
[NH]C(=O)CC#CCCl: [NH-]C(=O)CC#CCCl; 3.184
[NH]C(=O)CC#CCO: [NH-]C(=O)CC#CCO; 3.287
NC(=O)[CH]C#CCO: NC(=O)[CH-]C#CCO; 2.162
NC(=O)CC#CC[O]: NC(=O)CC#CC[O-]; 2.841
[NH]C(=O)CC#CC[N+](=O)[O-]: [NH-]C(=O)CC#CC[N+](=O)[O-]; 3.317
NC(=O)[CH]C#CC[N+](=O)[O-]: NC(=O)[CH-]C#CC[N+](=O)[O-]; 2.213
[NH]C(=O)CC#CCc1ccccc1: [NH-]C(=O)CC#CCc1ccccc1; 3.214
NC(=O)[CH]C#CCc1ccccc1: NC(=O)[CH-]C#CCc1ccccc1; 1.909
[NH]CC#CCC(=O)O: [NH-]CC#CCC(=O)O; 1.349
NCC#C[CH]C(=O)O: NCC#C[CH-]C(=O)O; 2.099
NCC#CCC([O])=O: NCC#CCC(=O)[O-]; 3.659
NCC#C[CH]C(N)=O: NCC#C[CH-]C(N)=O; 1.949
[NH]C(=O)CC#CCN: [NH-]C(=O)CC#CCN; 3.083
[NH]CC#CCC1CC1: [NH-]CC#CCC1CC1; 0.992
[NH]CC#CCCO: [NH-]CC#CCCO; 1.449
NCC#CCC[O]: NCC#CCC[O-]; 2.083
[NH]CC#CCN: [NH-]CC#CCN; 1.023